**Reaction enthalpies from bond strengths, computed (isolated molecules, 298.15 K, bond dissociation enthalpies in kcal/mol, ±0.6 kcal/mol)**

CC(=O)NC1CCC(=O)C(C2CC2)C1 + ClCl (chlorine) → CC(=O)NC1CCC(=O)C(Cl)C1 + ClC1CC1 (chlorocyclopropane)
Broken: C-C in CC(=O)NC1CCC(=O)C(C2CC2)C1 90.2, Cl-Cl in ClCl (chlorine) 57.8
Formed: C-Cl in CC(=O)NC1CCC(=O)C(Cl)C1 74.8, C-Cl in ClC1CC1 (chlorocyclopropane) 91.7
ΔH = 148.0 - 166.5 = -18.5 kcal/mol